Isomers (calculated, isolated molecules, 298.15 K):

C8H13NO2 (±0.2 kcal/mol)

isomer	ΔH relative to the lowest isomer listed (kcal/mol)
C=CCN(C)/C=C/OC(C)=O	0.0
C=CCN(C)/C=C\OC(C)=O	1.0

C5H8BrNO3 (±0.2 kcal/mol)

isomer	ΔH relative to the lowest isomer listed (kcal/mol)
CO/C(CBr)=N/CC(=O)O	0.0
CO/C(CBr)=N\CC(=O)O	2.9

C21H21N (±0.9 kcal/mol)

isomer	ΔH relative to the lowest isomer listed (kcal/mol)
c1ccc(CCc2ccc3c4c(ccc3c2)NCCC4)cc1	0.0
C(=C\C1CCCCC1)/c1cccc2cc3ncccc3cc12	11.8